Enthalpies of isomers (calculated, gas phase, 298.15 K)

C6H8BrNO2 (±0.02 eV)

isomer: relative enthalpy (eV)
- CC(=O)OCC[C@H](Br)C#N: 0.249
- NC(=O)CC(=O)/C=C/CBr: 0.177
- CC(=O)N/C=C\C(=O)CBr: 0.000

C12H17FO2 (±0.03 eV)

- CO[C@](O)(CC(C)C)c1ccc(F)cc1: 0.630
- CC(C)(C)C(O)(O)Cc1ccc(F)cc1: 0.000

C8H12O2 (±0.009 eV)

- C=CO[C@H](C)/C=C\C(C)=O: 0.021
- C=CO[C@H](C)/C=C/C(C)=O: 0.000

C9H15BrN2O2 (±0.01 eV)

- CC[C@]12CC[C@H](/C=N/O)[C@]1(Br)O[C@H]2N: 1.646
- CC[C@]12CC[C@@H](/C=N/O)[C@]1(Br)O[C@H]2N: 1.551
- CC[C@]12CC[C@@H](/C=N/O)[C@]1(Br)O[C@@H]2N: 1.529
- CC[C@]12CC[C@H](/C=N/O)[C@@]1(Br)O[C@@H]2N: 0.000

C10H15NO (±0.01 eV)

- CC[C@H]1CC[C@H](C#N)[C@H](C=O)C1: 0.069
- CC[C@H]1CC[C@H](C#N)[C@@H](C=O)C1: 0.045
- CC[C@H]1CC[C@@H](C#N)[C@@H](C=O)C1: 0.040
- CC[C@H]1CC[C@@H](C#N)[C@H](C=O)C1: 0.000

C7H6O2 (±0.008 eV)

- O=C/C=C\c1ccco1: 0.140
- O=C/C=C/c1ccco1: 0.000